Calculated positions (Å), a relaxed molecule. Atoms in the order of the SMILES, hydrogens last

14
C4H7NO2
N 0.420 1.063 1.899
C 0.125 -0.195 1.261
O -1.197 -0.667 1.440
C 0.514 -0.095 -0.187
C -0.241 -0.499 -1.212
C 0.238 -0.328 -2.590
O -0.397 -0.644 -3.571
H 0.154 1.030 2.873
H -0.083 1.823 1.459
H 0.743 -0.956 1.738
H -1.798 -0.038 1.029
H 1.486 0.347 -0.376
H -1.206 -0.965 -1.073
H 1.242 0.125 -2.687

Bonds of each atom but hydrogen, with their lengths:
N1: C2 1.441, H8 1.010, H9 1.012
C2: N1 1.441, O3 1.415, C4 1.503, H10 1.090
O3: C2 1.415, H11 0.962
C4: C2 1.503, C5 1.336, H12 1.084
C5: C4 1.336, C6 1.469, H13 1.081
C6: C5 1.469, O7 1.211, H14 1.106
O7: C6 1.211

Double bonds: C4=C5, C6=O7

SMILES: N[C@@H](O)/C=C/C=O